Electron affinities of radicals (calculated, gas phase, 298.15 K, from a machine-learned potential, ±2 kJ/mol):

| radical | anion | electron affinity (kJ/mol) |
| --- | --- | --- |
| [C]#CN1CCC(OC(C)=O)C1 | [C-]#CN1CCC(OC(C)=O)C1 | 196 |
| C#CN1CCC(OC([CH2])=O)C1 | C#CN1CCC(OC([CH2-])=O)C1 | 196 |
| [O]C1NCCCC1Br | [O-]C1NCCCC1Br | 260 |
| OC1[N]CCCC1Br | OC1[N-]CCCC1Br | 168 |
| Cc1ccc([CH]C(=O)NO)cc1 | Cc1ccc([CH-]C(=O)NO)cc1 | 224 |
| Cc1ccc(CC(=O)[N]O)cc1 | Cc1ccc(CC(=O)[N-]O)cc1 | 246 |
| Cc1ccc(CC(=O)N[O])cc1 | Cc1ccc(CC(=O)N[O-])cc1 | 177 |
| [O]CC(CO)CCl | [O-]CC(CO)CCl | 277 |
| NC(=O)[C]1CCCC1C(=O)O | NC(=O)[C-]1CCCC1C(=O)O | 216 |
| NC(=O)C1CCC[C]1C(=O)O | NC(=O)C1CCC[C-]1C(=O)O | 202 |
| NC(=O)C1CCCC1C([O])=O | NC(=O)C1CCCC1C(=O)[O-] | 393 |
| C=C[C](OC=CC(=O)O)C(=O)O | C=C[C-](OC=CC(=O)O)C(=O)O | 226 |
| C=CC(OC=CC([O])=O)C(=O)O | C=CC(OC=CC(=O)[O-])C(=O)O | 402 |
| C=CC(OC=CC(=O)O)C([O])=O | C=CC(OC=CC(=O)O)C(=O)[O-] | 419 |
| [O]C(=O)c1nc2ccc(C(F)(F)F)cc2[nH]1 | O=C([O-])c1nc2ccc(C(F)(F)F)cc2[nH]1 | 424 |
| O=C(O)C1=Nc2ccc(C(F)(F)F)cc2[N]1 | O=C(O)c1nc2ccc(C(F)(F)F)cc2[n-]1 | 419 |